Conformers of O=[N+]([O-])[C@@]12CCS[C@@H](Nc3ccccn3)[C@H]1CCOC2, computed (isolated molecules, atoms numbered as in the SMILES, hydrogens last, from a machine-learned potential, ±0.004 eV)

| conformer | shape | energy above the lowest (eV) |
| --- | --- | --- |
| 1 | O1-N2-C4-C5 -177°; S7-C8-N9-C10 -128°; C8-N9-C10-C11 168°; N2 on C4 axial; C20 on C4 equatorial; N9 on C8 axial; C17 on C16 equatorial; N2 on C4 axial; C5 on C4 equatorial; C8 on C16 equatorial | 0.000 |
| 2 | O1-N2-C4-C5 53°; S7-C8-N9-C10 -140°; C8-N9-C10-C11 -171°; hydrogen bond N9-H···O3 2.10 Å | 0.018 |
| 3 | O1-N2-C4-C5 -10°; S7-C8-N9-C10 -112°; C8-N9-C10-C11 163° | 0.090 |